# Computed reaction enthalpies from bond strengths (isolated molecules, 298.15 K, bond dissociation enthalpies in kJ/mol, from a machine-learned potential, ±2 kJ/mol)

CCCCC=[N+]=[N-] + CCl (chloromethane) -> CCC (propane) + [N-]=[N+]=CCCCl: ΔH -6.2 kJ/mol
  broken: C-C in CCCCC=[N+]=[N-] 372.8, C-Cl in CCl (chloromethane) 349.7
  formed: C-C in CCC (propane) 372.4, C-Cl in [N-]=[N+]=CCCCl 356.3